Computed positions (Å), relaxed molecules. Atoms in the order of the SMILES, hydrogens last

Positions:
C1 -0.764 -2.772 1.868
C2 -0.385 -2.381 0.792
C3 0.128 -1.868 -0.475
C4 1.132 -0.725 -0.268
N5 1.627 -0.346 -1.562
O6 2.238 -1.214 0.500
C7 0.524 0.473 0.464
C8 -0.842 0.995 0.013
C9 -1.307 2.061 0.999
C10 -0.846 1.558 -1.403
H11 -1.117 -3.131 2.803
H12 0.640 -2.669 -1.010
H13 -0.692 -1.522 -1.102
H14 2.165 -1.114 -1.947
H15 2.264 0.434 -1.462
H16 1.893 -1.573 1.324
H17 0.441 0.186 1.515
H18 1.259 1.284 0.424
H19 -1.556 0.168 0.065
H20 -0.622 2.912 0.991
H21 -2.299 2.430 0.734
H22 -1.349 1.672 2.016
H23 -1.834 1.947 -1.651
H24 -0.565 0.813 -2.142
H25 -0.133 2.382 -1.482

Bonds of each atom but hydrogen, with their lengths:
C1: C2 1.206, H11 1.062
C2: C1 1.206, C3 1.460
C3: C2 1.460, C4 1.535, H12 1.091, H13 1.089
C4: C3 1.535, N5 1.436, O6 1.433, C7 1.530
N5: C4 1.436, H14 1.014, H15 1.012
O6: C4 1.433, H16 0.963
C7: C4 1.530, C8 1.530, H17 1.093, H18 1.095
C8: C7 1.530, C9 1.525, C10 1.524, H19 1.094
C9: C8 1.525, H20 1.092, H21 1.091, H22 1.090
C10: C8 1.524, H23 1.090, H24 1.086, H25 1.093

Triple bond: C1#C2

SMILES: C#CC[C@](N)(O)CC(C)C


Positions:
C1 0.885 3.336 0.369
C2 0.397 2.371 1.165
C3 0.237 1.031 0.650
C4 -0.228 -0.058 1.312
C5 -0.659 -0.062 2.736
O6 -0.706 0.920 3.444
C7 -0.361 -1.356 0.617
O8 -0.826 -2.346 1.143
C9 0.143 -1.483 -0.823
O10 1.266 -1.214 -1.164
O11 -0.802 -1.977 -1.613
C12 -0.380 -2.217 -2.964
H13 1.162 3.127 -0.656
H14 1.018 4.347 0.728
H15 0.119 2.571 2.187
H16 0.544 0.897 -0.381
H17 -0.942 -1.050 3.120
H18 -1.251 -2.615 -3.471
H19 0.437 -2.934 -2.976
H20 -0.053 -1.290 -3.425

Bonds of each atom but hydrogen, with their lengths:
C1: C2 1.343, H13 1.082, H14 1.081
C2: C1 1.343, C3 1.444, H15 1.078
C3: C2 1.444, C4 1.357, H16 1.084
C4: C3 1.357, C5 1.488, C7 1.478
C5: C4 1.488, O6 1.212, H17 1.097
O6: C5 1.212
C7: C4 1.478, O8 1.214, C9 1.531
O8: C7 1.214
C9: C7 1.531, O10 1.204, O11 1.327
O10: C9 1.204
O11: C9 1.327, C12 1.436
C12: O11 1.436, H18 1.084, H19 1.087, H20 1.086

Double bonds: C1=C2, C3=C4, C5=O6, C7=O8, C9=O10

C3=C4 E: C2 and C7 on opposite sides

SMILES: C=C/C=C(\C=O)C(=O)C(=O)OC


Positions:
C1 2.529 -0.626 -0.336
C2 1.343 -0.811 -0.221
C3 -0.036 -1.140 -0.095
C4 -1.063 -0.303 0.091
C5 -0.995 1.183 0.213
F6 -1.508 1.576 1.389
F7 0.233 1.679 0.125
F8 -1.736 1.763 -0.743
H9 3.568 -0.432 -0.435
H10 -0.267 -2.195 -0.159
H11 -2.066 -0.695 0.170

Bonds of each atom but hydrogen, with their lengths:
C1: C2 1.206, H9 1.062
C2: C1 1.206, C3 1.423
C3: C2 1.423, C4 1.338, H10 1.082
C4: C3 1.338, C5 1.493, H11 1.080
C5: C4 1.493, F6 1.342, F7 1.327, F8 1.341
F6: C5 1.342
F7: C5 1.327
F8: C5 1.341

Double bond: C3=C4
Triple bond: C1#C2

C3=C4 Z: C2 and C5 on the same side

SMILES: C#C/C=C\C(F)(F)F


Positions:
O1 -0.181 -1.238 2.788
S2 -1.036 -1.680 1.735
O3 -1.784 -2.881 1.835
O4 -2.123 -0.557 1.461
C5 -1.796 0.818 1.790
C6 -0.781 1.413 0.861
C7 -1.021 1.453 -0.513
C8 -0.068 1.978 -1.374
C9 1.129 2.482 -0.867
C10 1.368 2.454 0.501
C11 0.416 1.913 1.362
C12 -0.119 -1.717 0.237
C13 -0.733 -2.229 -0.903
C14 -0.031 -2.226 -2.100
C15 1.267 -1.721 -2.147
C16 1.871 -1.226 -0.997
C17 1.177 -1.222 0.209
H18 -1.453 0.857 2.821
H19 -2.757 1.320 1.706
H20 -1.946 1.054 -0.905
H21 -0.255 1.996 -2.439
H22 1.869 2.894 -1.538
H23 2.295 2.843 0.898
H24 0.610 1.863 2.425
H25 -1.736 -2.626 -0.843
H26 -0.493 -2.620 -2.994
H27 1.808 -1.719 -3.083
H28 2.878 -0.840 -1.035
H29 1.623 -0.838 1.113

Bonds of each atom but hydrogen, with their lengths:
O1: S2 1.427
S2: O1 1.427, O3 1.418, O4 1.587, C12 1.757
O3: S2 1.418
O4: S2 1.587, C5 1.451
C5: O4 1.451, C6 1.499, H18 1.087, H19 1.087
C6: C5 1.499, C7 1.395, C11 1.391
C7: C6 1.395, C8 1.387, H20 1.081
C8: C7 1.387, C9 1.394, H21 1.081
C9: C8 1.394, C10 1.389, H22 1.081
C10: C9 1.389, C11 1.393, H23 1.081
C11: C6 1.391, C10 1.393, H24 1.082
C12: S2 1.757, C13 1.392, C17 1.388
C13: C12 1.392, C14 1.388, H25 1.080
C14: C13 1.388, C15 1.394, H26 1.081
C15: C14 1.394, C16 1.390, H27 1.081
C16: C15 1.390, C17 1.391, H28 1.079
C17: C12 1.388, C16 1.391, H29 1.079

Double bonds: O1=S2, S2=O3
Aromatic bonds: C6:C7, C6:C11, C7:C8, C8:C9, C9:C10, C10:C11, C12:C13, C12:C17, C13:C14, C14:C15, C15:C16, C16:C17

SMILES: O=S(=O)(OCc1ccccc1)c1ccccc1